Computed geometry and vibrations (isolated molecules, Å, at the energy minimum)

COC(=O)[C@@H]1CC[C@@H](CO)CC1, C9H16O3:

28
COC(=O)[C@@H]1CC[C@@H](CO)CC1 C9H16O3
H 3.627 0.541 -3.374
O -3.409 -0.941 2.390
H 0.145 -1.660 -0.388
C 0.672 0.410 -0.632
C -0.335 -0.743 -0.743
C 2.776 -0.097 -3.600
H 0.055 1.128 2.693
H 3.064 -1.135 -3.451
H -2.168 0.379 3.403
H 1.549 -0.199 1.220
H -2.984 0.974 1.957
H -3.012 -1.691 2.837
C -0.220 0.956 1.650
H -2.279 -1.290 0.027
H -0.605 -0.899 -1.787
C -1.577 -0.459 0.094
H 0.213 1.301 -1.071
C -2.461 0.116 2.382
C 1.899 0.088 -1.445
H 1.730 1.510 0.891
H -0.698 1.875 1.293
O 1.666 0.238 -2.762
O 2.956 -0.286 -1.003
C 1.030 0.676 0.824
H -2.090 0.422 -0.307
H -0.752 -1.090 1.967
H 2.435 0.065 -4.616
C -1.225 -0.189 1.553

Vibrational wavenumbers, cm⁻¹: 26, 57, 96, 124, 148, 162, 215, 227, 234, 262, 280, 314, 365, 417, 446, 465, 486, 559, 705, 780, 802, 807, 868, 914, 924, 949, 971, 1007, 1036, 1059, 1072, 1078, 1116, 1126, 1132, 1180, 1186, 1198, 1219, 1233, 1244, 1288, 1292, 1315, 1332, 1347, 1356, 1374, 1377, 1401, 1411, 1418, 1422, 1479, 1488, 1493, 1496, 1499, 1507, 1509, 1514, 1790, 2979, 3007, 3010, 3014, 3024, 3039, 3046, 3064, 3067, 3084, 3091, 3094, 3095, 3145, 3178, 3842
Zero-point energy: 648 kJ/mol
Entropy at 298.15 K (vibrations below 60 cm^-1 counted as 60): 464.3 J/(mol K)
Rotational constants (GHz): 2.603, 0.398, 0.366

CS/C(=N/O)n1ccc(C(=O)OCP(C)C)n1, C9H14N3O3PS:

31
CS/C(=N/O)n1ccc(C(=O)OCP(C)C)n1 C9H14N3O3PS
C 0.465 1.503 0.564
H -4.310 -2.621 -0.330
H -4.233 -2.215 1.403
C 1.663 1.545 -0.300
H -4.345 1.247 3.465
C 2.611 0.746 -2.311
H 2.504 -1.042 0.044
H 3.766 -2.236 -0.290
O 2.685 2.092 0.033
H 2.268 0.975 -3.319
P 3.287 -0.971 -2.288
H 3.385 1.454 -2.024
N -0.567 0.720 0.292
C -2.616 0.166 1.287
S -2.620 -1.063 0.033
H 1.921 -2.961 -2.444
H -5.019 -1.100 0.265
H 1.401 -1.745 -3.607
H 0.958 2.927 2.209
C -4.213 -1.815 0.394
C -0.955 1.846 2.211
O -3.504 1.307 3.007
H 4.204 -0.538 -0.078
C 1.729 -1.897 -2.580
H 0.938 -1.583 -1.899
H -1.524 2.127 3.073
N -1.438 0.935 1.301
C 3.447 -1.211 -0.477
N -3.627 0.275 2.062
C 0.277 2.228 1.760
O 1.463 0.908 -1.456

Vibrational wavenumbers, cm⁻¹: 11, 19, 42, 52, 69, 82, 91, 125, 179, 196, 199, 204, 217, 233, 236, 252, 267, 270, 276, 340, 350, 385, 387, 443, 480, 521, 588, 633, 655, 664, 671, 725, 728, 740, 757, 776, 807, 826, 856, 901, 918, 948, 950, 964, 970, 980, 984, 998, 1026, 1058, 1079, 1188, 1237, 1287, 1300, 1318, 1327, 1344, 1359, 1397, 1419, 1442, 1458, 1462, 1466, 1473, 1480, 1484, 1486, 1503, 1563, 1673, 1778, 3030, 3033, 3059, 3076, 3116, 3125, 3125, 3134, 3142, 3156, 3163, 3284, 3337, 3842
Zero-point energy: 617 kJ/mol
Entropy at 298.15 K (vibrations below 60 cm^-1 counted as 60): 594.5 J/(mol K)
Rotational constants (GHz): 0.638, 0.208, 0.167

CCC(=S)OCc1ccc(N)cc1, C10H13NOS:

26
CCC(=S)OCc1ccc(N)cc1 C10H13NOS
H -0.643 -1.474 1.931
H 2.756 1.621 1.048
C -1.217 -2.016 -1.840
C -1.258 -0.738 -1.306
H -1.454 0.105 -1.956
H -0.768 -4.469 -2.518
H 3.725 3.072 0.780
O 0.130 1.532 0.260
H -1.926 1.445 0.229
H -0.491 -5.091 -1.000
C -0.971 -3.119 -1.016
C -1.052 -0.520 0.056
C -0.804 -1.621 0.871
H 1.798 2.999 -0.806
N -0.998 -4.410 -1.540
S -0.762 3.640 1.570
H 2.610 2.998 2.147
H -1.176 0.852 1.710
C -0.768 -2.907 0.348
C -1.096 0.859 0.623
C 1.644 3.293 0.233
H -1.386 -2.168 -2.898
C 0.301 2.785 0.671
H 1.637 4.377 0.297
C 2.753 2.708 1.108
H -0.585 -3.752 0.999

Vibrational wavenumbers, cm⁻¹: 15, 26, 43, 61, 125, 166, 195, 226, 263, 288, 307, 340, 400, 412, 417, 475, 532, 560, 612, 652, 654, 724, 751, 798, 812, 830, 849, 875, 948, 966, 973, 986, 1008, 1035, 1078, 1097, 1100, 1144, 1198, 1241, 1246, 1250, 1261, 1309, 1333, 1344, 1358, 1371, 1406, 1412, 1474, 1487, 1501, 1506, 1516, 1566, 1636, 1658, 1677, 3047, 3059, 3060, 3113, 3123, 3129, 3144, 3170, 3170, 3185, 3188, 3572, 3675
Zero-point energy: 563 kJ/mol
Entropy at 298.15 K (vibrations below 60 cm^-1 counted as 60): 483.4 J/(mol K)
Rotational constants (GHz): 1.661, 0.282, 0.269

O=CN(CCF)CCC(=O)O, C6H10FNO3:

21
O=CN(CCF)CCC(=O)O C6H10FNO3
H -1.562 -1.334 3.160
C -0.015 1.505 -0.373
H 2.024 -1.188 -0.665
C 0.851 0.291 -2.258
H 1.450 -0.574 -2.580
O 0.158 -0.007 2.493
C -1.509 1.388 -0.552
H -1.764 1.223 -1.596
F -1.991 0.302 0.179
H 1.943 -0.082 0.702
H 0.230 1.595 0.682
H 0.310 2.401 -0.902
C -0.223 -0.991 1.912
C 0.387 -1.561 0.660
O 0.381 1.092 -3.043
N 0.704 0.361 -0.913
H -2.006 2.282 -0.180
H 0.930 -2.457 0.970
C 1.344 -0.607 -0.043
H -0.410 -1.885 -0.006
O -1.234 -1.754 2.355

Vibrational wavenumbers, cm⁻¹: 52, 77, 85, 99, 121, 159, 207, 234, 313, 351, 376, 390, 502, 515, 543, 617, 635, 677, 806, 831, 885, 945, 998, 1021, 1027, 1076, 1083, 1126, 1174, 1222, 1249, 1264, 1287, 1328, 1344, 1401, 1413, 1425, 1429, 1440, 1456, 1462, 1481, 1497, 1519, 1743, 1812, 2988, 3053, 3060, 3061, 3077, 3111, 3125, 3135, 3150, 3774
Zero-point energy: 444 kJ/mol
Entropy at 298.15 K (vibrations below 60 cm^-1 counted as 60): 442.3 J/(mol K)
Rotational constants (GHz): 1.848, 0.754, 0.637

CN(c1nnsn1)[C@]1(C)C[C@H](C(C)(C)CC(N)=O)[C@H]1N, C12H22N6OS:

42
CN(c1nnsn1)[C@]1(C)C[C@H](C(C)(C)CC(N)=O)[C@H]1N C12H22N6OS
C 1.777 -0.541 -1.155
C -0.207 0.714 0.134
C 2.673 -0.611 0.083
H 0.007 1.977 -4.094
H 2.578 0.275 0.711
C -1.185 -0.312 0.802
N -1.451 2.029 2.399
H -1.181 -1.642 3.902
H -3.171 -1.118 0.588
C 0.294 -0.417 -0.789
H 2.455 -1.489 0.691
N 0.556 1.863 -3.261
C -0.327 -1.440 0.189
H 2.116 1.584 -1.328
C -1.549 0.773 2.969
N -0.689 1.919 -0.508
N -1.765 2.956 3.246
C 2.230 0.697 -1.955
O 1.792 0.260 -4.275
N -1.954 0.729 4.233
S -2.166 2.266 4.686
H 1.687 -2.689 -1.367
C -1.586 -1.601 2.895
N -1.209 -0.341 2.270
C -2.591 -0.268 0.228
H -2.671 -1.716 2.961
H -1.509 1.703 -1.063
H 0.222 2.224 -2.378
H 0.406 -1.802 0.907
H -0.992 2.564 0.213
H 3.010 -1.935 -2.265
H -1.175 -2.416 2.309
H 3.715 -0.684 -0.229
H 3.287 0.583 -2.195
C 1.967 -1.821 -1.967
H -2.571 -0.323 -0.862
H 1.367 -1.811 -2.875
H -0.865 -2.283 -0.240
H -0.289 -0.400 -1.715
C 1.512 0.901 -3.275
H 0.556 0.989 0.862
H -3.103 0.651 0.517

Vibrational wavenumbers, cm⁻¹: 28, 38, 54, 60, 82, 115, 134, 146, 152, 166, 177, 217, 225, 239, 267, 271, 281, 288, 301, 305, 320, 324, 343, 358, 396, 434, 440, 447, 475, 506, 524, 542, 544, 579, 605, 641, 676, 703, 755, 758, 777, 820, 840, 865, 882, 897, 912, 918, 940, 948, 955, 977, 1002, 1015, 1036, 1041, 1046, 1087, 1105, 1115, 1149, 1153, 1163, 1181, 1190, 1208, 1211, 1235, 1240, 1258, 1264, 1279, 1293, 1305, 1322, 1339, 1379, 1393, 1401, 1409, 1412, 1426, 1430, 1455, 1482, 1485, 1489, 1495, 1499, 1501, 1503, 1513, 1515, 1516, 1580, 1654, 1666, 1753, 3024, 3029, 3030, 3031, 3035, 3046, 3069, 3091, 3101, 3102, 3107, 3109, 3111, 3114, 3119, 3128, 3133, 3165, 3476, 3486, 3562, 3681
Zero-point energy: 931 kJ/mol
Entropy at 298.15 K (vibrations below 60 cm^-1 counted as 60): 615.2 J/(mol K)
Rotational constants (GHz): 0.658, 0.166, 0.152

CN(c1nnsn1)[C@]1(C)C[C@@H](C(C)(C)CC(N)=O)[C@H]1N, C12H22N6OS:

42
CN(c1nnsn1)[C@]1(C)C[C@@H](C(C)(C)CC(N)=O)[C@H]1N C12H22N6OS
S 0.112 -5.159 1.695
C 0.512 -3.569 0.000
H -1.938 2.384 -3.096
H -2.987 1.763 1.171
H 1.775 1.390 -0.625
C 0.653 -1.148 -0.008
H -1.394 -1.598 0.681
H 0.456 1.109 2.554
H -0.360 2.242 -2.366
H -2.117 2.634 2.432
N 0.472 -5.769 0.203
N 1.216 1.032 -1.388
H 0.131 3.189 -0.415
C -0.829 1.771 0.919
C -2.090 1.755 1.788
H 1.862 0.606 -2.042
C 1.970 -0.983 0.732
C -0.862 3.012 -0.004
H 0.270 2.852 2.416
C -1.861 2.902 -1.136
H -0.418 -0.802 1.914
N 0.223 -3.593 1.293
H -2.105 0.868 2.424
C 0.251 0.054 -0.920
H 1.154 -3.417 -2.487
H 1.167 -1.657 -2.589
H -1.144 3.878 0.595
C 0.378 1.931 1.842
C 1.409 -2.507 -1.957
H 2.815 -1.018 0.042
H -1.825 0.468 -0.402
C -0.608 -0.866 0.845
H 2.484 -2.509 -1.759
H 2.080 -1.784 1.462
N 0.624 -2.425 -0.732
O -3.055 3.093 -0.985
C -0.856 0.469 0.097
N -1.311 2.575 -2.336
H 2.012 -0.038 1.268
N 0.669 -4.798 -0.622
H -0.256 -0.343 -1.801
H 1.319 2.006 1.296

Vibrational wavenumbers, cm⁻¹: 38, 58, 62, 72, 97, 111, 121, 132, 146, 176, 187, 214, 219, 237, 245, 264, 274, 281, 299, 312, 322, 341, 362, 370, 392, 418, 433, 443, 459, 498, 540, 553, 569, 574, 595, 646, 658, 704, 748, 759, 763, 783, 833, 872, 875, 882, 896, 900, 931, 945, 948, 958, 974, 1010, 1020, 1031, 1046, 1081, 1110, 1121, 1151, 1160, 1171, 1174, 1189, 1208, 1232, 1235, 1241, 1256, 1264, 1285, 1286, 1302, 1320, 1338, 1387, 1398, 1400, 1406, 1412, 1426, 1429, 1454, 1477, 1486, 1488, 1496, 1502, 1505, 1509, 1514, 1520, 1521, 1578, 1640, 1661, 1758, 3017, 3030, 3033, 3042, 3056, 3060, 3071, 3086, 3099, 3104, 3114, 3116, 3116, 3118, 3128, 3144, 3149, 3173, 3497, 3523, 3583, 3693
Zero-point energy: 931 kJ/mol
Entropy at 298.15 K (vibrations below 60 cm^-1 counted as 60): 614.9 J/(mol K)
Rotational constants (GHz): 0.660, 0.162, 0.152